# Bond strengths, computed (isolated molecules, 298.15 K, some bonds left out, from a machine-learned potential, ±2 kJ/mol)

## CC(=O)c1nc(O)co1

| bond | radicals formed | bond dissociation enthalpy (kJ/mol) |
| --- | --- | --- |
| C-H | CC(=O)c1nc(O)[c]o1 + [H] (hydrogen atom) | 515 |
| C-O | CC(=O)c1n[c]co1 + [OH] (hydroxyl radical) | 493 |
| C-C | C[C]=O (acetyl radical) + Oc1co[c]n1 | 432 |
| C-H | [CH2]C(=O)c1nc(O)co1 + [H] (hydrogen atom) | 401 |
| C-C | [CH3] (methyl radical) + O=[C]c1nc(O)co1 | 372 |
| O-H | CC(=O)c1nc([O])co1 + [H] (hydrogen atom) | 355 |

## NCC1CC(=O)N1

| bond | radicals formed | bond dissociation enthalpy (kJ/mol) |
| --- | --- | --- |
| N-H | NCC1CC(=O)[N]1 + [H] (hydrogen atom) | 454 |
| C-H | NCC1[CH]C(=O)N1 + [H] (hydrogen atom) | 424 |
| N-H | [NH]CC1CC(=O)N1 + [H] (hydrogen atom) | 419 |
| C-H | NC[C]1CC(=O)N1 + [H] (hydrogen atom) | 406 |
| C-H | N[CH]C1CC(=O)N1 + [H] (hydrogen atom) | 379 |
| C-N | [NH2] (amino radical) + [CH2]C1CC(=O)N1 | 360 |
| C-C | [CH2]N + O=C1C[CH]N1 | 347 |

## CC(C)CSSCc1ccc([N+](=O)[O-])cc1

| bond | radicals formed | bond dissociation enthalpy (kJ/mol) |
| --- | --- | --- |
| C-H | CC(C)CSSCc1c[c]c([N+](=O)[O-])cc1 + [H] (hydrogen atom) | 484 |
| C-H | CC(C)CSSCc1[c]cc([N+](=O)[O-])cc1 + [H] (hydrogen atom) | 476 |
| C-H | [CH2]C(C)CSSCc1ccc([N+](=O)[O-])cc1 + [H] (hydrogen atom) | 426 |
| C-C | [CH2]SSCC(C)C + O=[N+]([O-])c1cc[c]cc1 | 418 |
| C-H | CC(C)[CH]SSCc1ccc([N+](=O)[O-])cc1 + [H] (hydrogen atom) | 398 |
| C-H | C[C](C)CSSCc1ccc([N+](=O)[O-])cc1 + [H] (hydrogen atom) | 398 |
| C-C | [CH3] (methyl radical) + C[CH]CSSCc1ccc([N+](=O)[O-])cc1 | 365 |
| C-H | CC(C)CSS[CH]c1ccc([N+](=O)[O-])cc1 + [H] (hydrogen atom) | 357 |
| C-C | C[CH]C (isopropyl radical) + [CH2]SSCc1ccc([N+](=O)[O-])cc1 | 354 |
| S-S | CC(C)C[S] + O=[N+]([O-])c1ccc(C[S])cc1 | 288 |
| C-S | [CH2]C(C)C + O=[N+]([O-])c1ccc(CS[S])cc1 | 261 |
| C-S | CC(C)CS[S] + [CH2]c1ccc([N+](=O)[O-])cc1 | 201 |